Deprotonation enthalpies of COC(=O)CN(C)C(=O)CC=O, computed (gas phase, 298.15 K, ±0.5 kcal/mol):

| ion formed | atom | deprotonation enthalpy (kcal/mol) |
| --- | --- | --- |
| COC(=O)CN(C)C(=O)[CH-]C=O | C | 342.5 |
| COC(=O)[CH-]N(C)C(=O)CC=O | C | 349.8 |